Calculated electron affinities of radicals (gas phase, 298.15 K, from a machine-learned potential, ±0.019 eV)

radical: anion, electron affinity (eV)
CP(C)NC([NH])=S: CP(C)NC([NH-])=S, 2.622
[NH]Cc1ccc(S)nc1: [NH-]Cc1ccc(S)nc1, 1.350
NCc1ccc([S])nc1: NCc1ccc([S-])nc1, 2.629
CCC(N)C[S]: CCC(N)C[S-], 2.210
CC(C[S])[N+](=O)[O-]: CC(C[S-])[N+](=O)[O-], 2.672